A distorted molecule: calculated forces (eV/Å, ±0.009) and positions (Å); atoms in the order of the SMILES, hydrogens last

N#Cc1ccc([C@H](O)CCc2ccccc2)cc1

Energy above the relaxed shape: 3.134 eV

N1: force (-0.904, -2.450, -7.971); at (1.893, 2.603, 6.185)
C2: force (0.970, 2.907, 9.672); at (1.732, 2.228, 4.987)
C3: force (1.598, 2.225, -0.595); at (1.414, 1.794, 3.700)
C4: force (-0.772, -0.352, 2.535); at (1.828, 2.664, 2.631)
C5: force (0.408, -0.345, -4.945); at (1.503, 2.289, 1.409)
C6: force (-0.138, -1.230, 1.993); at (0.951, 1.011, 1.099)
C7: force (1.233, -0.771, -2.251); at (0.651, 0.564, -0.278)
O8: force (1.013, -1.518, 1.113); at (1.653, 1.113, -1.232)
C9: force (-0.119, 1.185, 2.747); at (-0.671, 1.085, -0.782)
C10: force (0.075, 4.605, -1.231); at (-1.086, 0.551, -2.102)
C11: force (5.876, -3.209, -2.102); at (-1.269, -0.829, -2.149)
C12: force (-0.497, -1.414, -2.054); at (-0.153, -1.652, -2.580)
C13: force (2.643, 1.599, 0.882); at (-0.371, -3.096, -2.738)
C14: force (-2.479, 1.603, 0.432); at (-1.457, -3.724, -2.162)
C15: force (4.154, 0.554, -0.817); at (-2.549, -2.904, -1.688)
C16: force (-7.034, -2.940, 2.041); at (-2.287, -1.486, -1.694)
C17: force (2.620, 7.329, 2.837); at (0.664, 0.106, 2.140)
C18: force (-0.204, -0.555, -6.286); at (0.867, 0.589, 3.535)
H19: force (0.202, 0.148, 0.066); at (2.269, 3.614, 2.859)
H20: force (-0.618, -0.668, 1.501); at (1.819, 2.889, 0.490)
H21: force (0.186, 1.922, 0.554); at (0.633, -0.597, -0.399)
H22: force (-1.838, 0.887, -0.337); at (2.536, 0.668, -1.035)
H23: force (0.159, 0.003, -0.892); at (-1.382, 0.817, 0.046)
H24: force (0.168, -1.047, -0.369); at (-0.661, 2.213, -0.735)
H25: force (-0.334, -0.143, -0.383); at (-2.012, 1.091, -2.290)
H26: force (-0.490, -0.527, 0.592); at (-0.370, 0.934, -2.873)
H27: force (-1.571, -0.713, 1.084); at (0.776, -1.186, -3.078)
H28: force (-1.038, 0.949, 0.151); at (0.491, -3.743, -3.072)
H29: force (0.091, -0.445, -0.185); at (-1.552, -4.788, -2.109)
H30: force (-0.839, 0.034, 0.226); at (-3.374, -3.368, -1.217)
H31: force (0.627, -0.124, -0.010); at (-3.176, -0.906, -1.369)
H32: force (-2.255, -5.189, -1.030); at (0.253, -0.753, 1.990)
H33: force (-0.894, -2.308, 3.034); at (0.663, 0.000, 4.309)